# Calculated conformers (isolated molecules, atoms numbered as in the SMILES, hydrogens last, ±0.4 kJ/mol)

## CC(C)(C)c1cccnc1F

conformer: shape; ΔE (kJ/mol)
1: C1-C2-C5-C6 0°; 0.0
2: C1-C2-C5-C6 -180°; 11.8

## CC(C)(C)c1ncccc1-c1ccccc1

conformer: shape | ΔE (kJ/mol)
1: C1-C2-C5-N6 -143°; C9-C10-C11-C12 -97° | 0.0
2: C1-C2-C5-N6 171°; C9-C10-C11-C12 89° | 2.3